Computed conformers (gas phase, atoms numbered as in the SMILES, hydrogens last, machine-learned potential, ±0.004 eV):

O=C(O)[C@@H]1[C@@H](Cl)[C@H](Cl)CO[C@H]1CCCCO

| conformer | shape | energy above the lowest (eV) |
| --- | --- | --- |
| 1 | O1-C2-O3-H17 175°; O1-C2-C4-C5 45°; O10-C11-C12-C13 53°; C11-C12-C13-C14 154°; C12-C13-C14-C15 -65°; C2 on C4 equatorial; Cl6 on C5 equatorial; Cl8 on C7 equatorial; C12 on C11 equatorial; hydrogen bond O3-H···O16 1.82 Å | 0.000 |
| 2 | O1-C2-O3-H17 -1°; O1-C2-C4-C5 54°; O10-C11-C12-C13 -61°; C11-C12-C13-C14 179°; C12-C13-C14-C15 -179°; C2 on C4 equatorial; Cl6 on C5 equatorial; Cl8 on C7 equatorial; C12 on C11 equatorial | 0.018 |
| 3 | O1-C2-O3-H17 2°; O1-C2-C4-C5 -128°; O10-C11-C12-C13 -62°; C11-C12-C13-C14 126°; C12-C13-C14-C15 -62°; C2 on C4 equatorial; Cl6 on C5 equatorial; Cl8 on C7 equatorial; C12 on C11 equatorial; hydrogen bond O16-H···O10 1.99 Å | 0.021 |
| 4 | O1-C2-O3-H17 -1°; O1-C2-C4-C5 51°; O10-C11-C12-C13 62°; C11-C12-C13-C14 -174°; C12-C13-C14-C15 179°; C2 on C4 equatorial; Cl6 on C5 equatorial; Cl8 on C7 equatorial; C12 on C11 equatorial | 0.030 |
| 5 | O1-C2-O3-H17 -2°; O1-C2-C4-C5 55°; O10-C11-C12-C13 -57°; C11-C12-C13-C14 -56°; C12-C13-C14-C15 -59°; C2 on C4 equatorial; Cl6 on C5 equatorial; Cl8 on C7 equatorial; C12 on C11 equatorial | 0.041 |

NN(C#COCc1ccccc1)c1ccon1

| conformer | shape | energy above the lowest (eV) |
| --- | --- | --- |
| 1 | H18-N1-N2-C3 -119°; C4-O5-C6-C7 58°; O5-C6-C7-C8 70°; N1-N2-C13-C14 -172° | 0.000 |
| 2 | H18-N1-N2-C3 -120°; C4-O5-C6-C7 62°; O5-C6-C7-C8 77°; N1-N2-C13-C14 -175° | 0.002 |
| 3 | H18-N1-N2-C3 122°; C4-O5-C6-C7 64°; O5-C6-C7-C8 76°; N1-N2-C13-C14 -179° | 0.058 |
| 4 | H18-N1-N2-C3 -130°; C4-O5-C6-C7 175°; O5-C6-C7-C8 126°; N1-N2-C13-C14 176° | 0.092 |

NC(=O)[C@@H](c1ccccc1)c1ccc(Cl)cc1

| conformer | shape | energy above the lowest (eV) |
| --- | --- | --- |
| 1 | H18-N1-C2-O3 -7°; N1-C2-C4-C5 -25°; C2-C4-C5-C6 92°; C2-C4-C11-C12 159° | 0.000 |
| 2 | H18-N1-C2-O3 9°; N1-C2-C4-C5 93°; C2-C4-C5-C6 35°; C2-C4-C11-C12 111° | 0.028 |
| 3 | H18-N1-C2-O3 163°; N1-C2-C4-C5 70°; C2-C4-C5-C6 -133°; C2-C4-C11-C12 54° | 0.038 |
| 4 | H18-N1-C2-O3 1°; N1-C2-C4-C5 119°; C2-C4-C5-C6 61°; C2-C4-C11-C12 146° | 0.041 |

C[Si](C)(C)[C@H]1C[C@@](C)(Cc2ccccc2)C1

| conformer | shape | energy above the lowest (eV) |
| --- | --- | --- |
| 1 | C1-Si2-C5-C6 -52°; C6-C7-C9-C10 52°; C7-C9-C10-C11 90° | 0.000 |
| 2 | C1-Si2-C5-C6 -53°; C6-C7-C9-C10 -69°; C7-C9-C10-C11 85° | 0.038 |
| 3 | C1-Si2-C5-C6 -172°; C6-C7-C9-C10 -71°; C7-C9-C10-C11 84° | 0.038 |

C[Si](C)(C)[C@H]1C[C@](C)(Cc2ccccc2)C1

| conformer | shape | energy above the lowest (eV) |
| --- | --- | --- |
| 1 | C1-Si2-C5-C6 -173°; C6-C7-C9-C10 -166°; C7-C9-C10-C11 -87° | 0.000 |
| 2 | C1-Si2-C5-C6 -173°; C6-C7-C9-C10 -50°; C7-C9-C10-C11 90° | 0.003 |

Nc1ccc(CC(=O)/C=C/F)cc1

| conformer | shape | energy above the lowest (eV) |
| --- | --- | --- |
| 1 | H14-N1-C2-C3 27°; C4-C5-C6-C7 -114°; C5-C6-C7-O8 -119°; C6-C7-C9-C10 179° | 0.000 |
| 2 | H14-N1-C2-C3 -27°; C4-C5-C6-C7 60°; C5-C6-C7-O8 -120°; C6-C7-C9-C10 176° | 0.001 |
| 3 | H14-N1-C2-C3 157°; C4-C5-C6-C7 64°; C5-C6-C7-O8 -115°; C6-C7-C9-C10 -179° | 0.001 |
| 4 | H14-N1-C2-C3 156°; C4-C5-C6-C7 50°; C5-C6-C7-O8 -105°; C6-C7-C9-C10 -3° | 0.018 |